Distorted molecules, calculated positions (Å) and forces (eV/Å, ±0.009). Atoms in the order of the SMILES, hydrogens last

## CO[C@H](O)/C=C\C(=O)O

Energy above the relaxed shape: 0.359 eV

17
positions, forces
C -1.581 2.486 -0.257 0.954 1.763 -2.398
O -1.077 1.593 0.643 0.264 -1.259 1.382
C -0.481 0.488 0.076 1.605 -0.114 -1.032
O -1.386 -0.234 -0.708 -0.982 0.247 0.447
C 0.107 -0.352 1.202 -0.322 1.259 -0.893
C 1.004 -1.302 1.066 0.766 -1.822 -0.830
C 1.432 -1.814 -0.279 1.960 -1.260 2.283
O 1.042 -1.579 -1.367 -1.457 1.025 -1.917
O 2.465 -2.705 -0.126 -0.493 0.572 1.225
H -2.350 2.049 -0.900 -0.102 0.209 0.304
H -1.905 3.383 0.276 -0.264 -0.389 -0.013
H -0.746 2.856 -0.969 -1.022 -0.557 0.859
H 0.347 0.815 -0.638 -0.621 -0.134 0.911
H -0.874 -0.849 -1.225 0.384 -0.268 -0.318
H -0.152 -0.047 2.171 -0.529 0.360 1.170
H 1.409 -1.881 1.908 -0.218 0.541 -0.422
H 2.731 -2.988 -0.992 0.078 -0.170 -0.756

Bond to hydrogen, length, relaxed length, force on H away from its neighbour:
C1–H10 1.094 1.088 -0.191
C1–H11 1.093 1.085 -0.247
C1–H12 1.158 1.093 -1.443
C3–H13 1.141 1.097 -1.059
O4–H14 0.953 0.965 0.552
C5–H15 1.048 1.082 1.317
C6–H16 1.099 1.079 -0.689
O9–H17 0.949 0.967 0.762

## O=C1[C@H](B(O)O)CC[C@H]1c1ccco1

Energy above the relaxed shape: 3.774 eV

25
positions, forces
O -0.773 -0.094 -1.836 -0.231 -1.766 5.837
C -0.659 -0.320 -0.538 1.833 4.278 -6.081
C -1.179 -1.304 0.357 -0.014 -3.747 -0.007
B -2.601 -1.936 0.058 -1.279 2.940 -1.522
O -3.398 -2.322 1.077 8.650 1.666 2.408
O -3.180 -1.635 -1.187 -0.728 -2.057 2.463
C -0.806 -0.844 1.756 -2.620 -0.919 2.729
C 0.458 -0.098 1.543 0.226 4.660 4.662
C 0.243 0.668 0.357 -3.883 3.538 -4.000
C 1.385 1.274 -0.363 0.372 -1.609 -0.525
C 1.683 2.493 -0.879 3.651 -4.902 -1.063
C 2.963 2.302 -1.645 -3.320 -1.903 2.898
C 3.327 1.029 -1.501 -2.728 -2.148 1.807
O 2.284 0.275 -0.704 2.040 3.150 -1.430
H -0.525 -2.225 0.079 -0.441 1.122 0.490
H -4.178 -2.551 0.849 -8.408 -2.412 -2.455
H -2.621 -1.153 -1.754 1.391 0.872 -1.113
H -1.732 -0.222 2.244 2.400 -1.038 -1.328
H -0.717 -1.720 2.468 0.025 0.945 -0.860
H 0.753 0.809 2.358 -0.916 -2.796 -1.338
H 1.339 -0.627 1.450 1.568 -1.711 -0.143
H -0.591 1.645 0.419 2.048 -2.658 0.474
H 1.144 3.292 -0.698 -2.298 3.943 0.491
H 3.427 3.009 -2.168 1.883 2.611 -1.891
H 4.073 0.336 -1.774 0.780 -0.060 -0.504

Bond to hydrogen, length, relaxed length, force on H away from its neighbour:
C3–H15 1.163 1.100 -1.253
O5–H16 0.844 0.960 9.085
O6–H17 0.931 0.968 1.965
C7–H18 1.218 1.092 -2.888
C7–H19 1.132 1.086 -1.270
C8–H20 1.255 1.088 -3.106
C8–H21 1.032 1.091 2.229
C9–H22 1.286 1.095 -3.325
C11–H23 0.981 1.075 4.566
C12–H24 0.994 1.074 3.730
C13–H25 1.054 1.073 0.722